Bonds broken and formed, calculated (gas phase, 298.15 K, bond dissociation enthalpies in kcal/mol, machine-learned potential, ±0.6 kcal/mol)

CCc1nc2ccc(C=O)cc2[nH]1 + BrBr -> Br + O=Cc1ccc2nc(CCBr)[nH]c2c1: ΔH -11.2 kcal/mol
  broken: H-C in CCc1nc2ccc(C=O)cc2[nH]1 101.3, Br-Br in BrBr 46.0
  formed: H-Br in Br 87.2, C-Br in O=Cc1ccc2nc(CCBr)[nH]c2c1 71.3

COCC=C(C)OC + N -> CON + CC=CCOC: ΔH 43.0 kcal/mol
  broken: O-C in COCC=C(C)OC 99.3, N-H in N 107.2
  formed: O-N in CON 55.3, C-H in CC=CCOC 108.2

N#Cc1cccc(NCCl)c1 + OO -> N#Cc1cccc(O)c1 + ONCCl: ΔH -22.7 kcal/mol
  broken: C-N in N#Cc1cccc(NCCl)c1 103.3, O-O in OO 50.1
  formed: C-O in N#Cc1cccc(O)c1 111.9, N-O in ONCCl 64.2